Computed enthalpies of isomers (isolated molecules, 298.15 K)

C14H23N3S (±0.8 kcal/mol):

| isomer | ΔH relative to the lowest isomer listed (kcal/mol) |
| --- | --- |
| c1nc(CC[C@@H]2CCC[C@H]3CCNC[C@@H]3C2)ns1 | 0.0 |
| C[C@@H](c1ccns1)N1CN[C@@H]2CCCCC[C@H]2C1 | 12.4 |
| c1n[nH]cc1CS[C@@H]1CCC[C@@H]2CCCN[C@H]2C1 | 14.6 |
| C[C@@H]1CN[C@@H]2CC[C@@H](N(C#N)C3CCCC3)S[C@@H]12 | 16.0 |
| c1n[nH]cc1C[C@@]12CCCCNC[C@@H]1CCCS2 | 21.1 |
| c1[nH]nnc1CS[C@@H]1CCC[C@H]2CCC[C@@H]2CC1 | 24.0 |

C12H20N3O3P (±0.3 kcal/mol):

| isomer | ΔH relative to the lowest isomer listed (kcal/mol) |
| --- | --- |
| CN[C@@]1([P@](C)C[N+](=O)[O-])CCC[C@@H]1Oc1ccc[nH]1 | 0.0 |
| CN[C@@]1([P@@](C)C[N+](=O)[O-])CCC[C@H]1Oc1ccc[nH]1 | 0.8 |
| CN[C@@]1([P@@](C)C[N+](=O)[O-])CCC[C@@H]1Oc1ccc[nH]1 | 2.3 |
| CN[C@@]1([P@](C)C[N+](=O)[O-])CCC[C@H]1Oc1ccc[nH]1 | 2.7 |